## Bond dissociation enthalpies, calculated (gas phase, 298.15 K, machine-learned potential, ±0.5 kcal/mol)

### C[N+]([O-])=CC(F)F

{"bond": "C-C", "radicals_formed": "[CH]=[N+](C)[O-] + F[CH]F", "bond_dissociation_enthalpy_kcal_per_mol": 107.2}
{"bond": "C-F", "radicals_formed": "C[N+]([O-])=C[CH]F + [F]", "bond_dissociation_enthalpy_kcal_per_mol": 95.3}
{"bond": "C-H", "radicals_formed": "[CH2][N+]([O-])=CC(F)F + [H]", "bond_dissociation_enthalpy_kcal_per_mol": 96.5}
{"bond": "C-H", "radicals_formed": "C[N+]([O-])=[C]C(F)F + [H]", "bond_dissociation_enthalpy_kcal_per_mol": 116.2}
{"bond": "C-H", "radicals_formed": "C[N+]([O-])=C[C](F)F + [H]", "bond_dissociation_enthalpy_kcal_per_mol": 83.8}

### CC#CCC(=S)OCP(C)C

{"bond": "C-C", "radicals_formed": "[CH3] + [C]#CCC(=S)OCP(C)C", "bond_dissociation_enthalpy_kcal_per_mol": 126.1}
{"bond": "C-C", "radicals_formed": "[C]#CC + [CH2]C(=S)OCP(C)C", "bond_dissociation_enthalpy_kcal_per_mol": 112.4}
{"bond": "C-C", "radicals_formed": "[CH2]C#CC + CP(C)CO[C]=S", "bond_dissociation_enthalpy_kcal_per_mol": 76.0}
{"bond": "C-O", "radicals_formed": "CC#CC[C]=S + CP(C)C[O]", "bond_dissociation_enthalpy_kcal_per_mol": 89.2}
{"bond": "C-O", "radicals_formed": "CC#CCC([O])=S + [CH2]P(C)C", "bond_dissociation_enthalpy_kcal_per_mol": 56.2}
{"bond": "C-P", "radicals_formed": "[CH2]OC(=S)CC#CC + C[P]C", "bond_dissociation_enthalpy_kcal_per_mol": 72.0}
{"bond": "C-P", "radicals_formed": "CC#CCC(=S)OC[P]C + [CH3]", "bond_dissociation_enthalpy_kcal_per_mol": 74.9}
{"bond": "C-H", "radicals_formed": "[CH2]C#CCC(=S)OCP(C)C + [H]", "bond_dissociation_enthalpy_kcal_per_mol": 91.2}
{"bond": "C-H", "radicals_formed": "CC#C[CH]C(=S)OCP(C)C + [H]", "bond_dissociation_enthalpy_kcal_per_mol": 79.5}
{"bond": "C-H", "radicals_formed": "CC#CCC(=S)O[CH]P(C)C + [H]", "bond_dissociation_enthalpy_kcal_per_mol": 95.2}
{"bond": "C-H", "radicals_formed": "[CH2]P(C)COC(=S)CC#CC + [H]", "bond_dissociation_enthalpy_kcal_per_mol": 99.2}